Calculated enthalpies of isomers (gas phase, 298.15 K):

C15H18F3N5O (±1.4 kJ/mol):

isomer	relative enthalpy (kJ/mol)
Nc1ccnc2cn(/C=C\[C@H]3CNCC[C@@]3(N)OC(F)(F)F)cc12	12
Nc1ccnc2cn(/C=C/[C@H]3CNCC[C@]3(N)OC(F)(F)F)cc12	11
Nc1ccnc2cn(/C=C\[C@H]3CNCC[C@]3(N)OC(F)(F)F)cc12	6
Nc1ccnc2cn(/C=C/[C@H]3CNCC[C@@]3(N)OC(F)(F)F)cc12	0

C12H24NOPS (±1.1 kJ/mol):

isomer	relative enthalpy (kJ/mol)
CP(C)[C@]12CCCCS[C@]1(NO)CCCC2	15
CP(C)[C@]12CCCCS[C@@]1(NO)CCCC2	0

C4H9F3N2O2S (±2 kJ/mol):

isomer	relative enthalpy (kJ/mol)
NCCNS(=O)(=O)CC(F)(F)F	12
NCCS(=O)(=O)NCC(F)(F)F	0

C3H7BO2 (±1.2 kJ/mol):

isomer	relative enthalpy (kJ/mol)
O=CBCCO	125
BCCC(=O)O	25
OBC[C@H]1CO1	0